# Computed bond dissociation enthalpies (gas phase, 298.15 K, from a machine-learned potential, ±1.5 kJ/mol)

## hydroxymethyloxirane, OCC1CO1

bond	radicals formed	bond dissociation enthalpy (kJ/mol)
O-H	[O]CC1CO1 + hydrogen atom, [H]	450
C-H	OCC1[CH]O1 + hydrogen atom, [H]	438
C-H	OC[C]1CO1 + hydrogen atom, [H]	433
C-C	[CH2]O + [CH]1CO1	394
C-O	hydroxyl radical, [OH] + [CH2]C1CO1	389
C-H	O[CH]C1CO1 + hydrogen atom, [H]	387

## OCCF

bond	radicals formed	bond dissociation enthalpy (kJ/mol)
C-F	[CH2]CO + fluorine atom, [F]	476
O-H	[O]CCF + hydrogen atom, [H]	449
C-H	OC[CH]F + hydrogen atom, [H]	421
C-O	hydroxyl radical, [OH] + [CH2]CF	400
C-H	O[CH]CF + hydrogen atom, [H]	399
C-C	[CH2]O + [CH2]F	375

## OCF

bond	radicals formed	bond dissociation enthalpy (kJ/mol)
C-F	[CH2]O + fluorine atom, [F]	488
O-H	[O]CF + hydrogen atom, [H]	436
C-O	hydroxyl radical, [OH] + [CH2]F	432
C-H	O[CH]F + hydrogen atom, [H]	412

## OCO

bond	radicals formed	bond dissociation enthalpy (kJ/mol)
O-H	[O]CO + hydrogen atom, [H]	439
C-O	hydroxyl radical, [OH] + [CH2]O	413
C-H	O[CH]O + hydrogen atom, [H]	411